Conformers, computed (isolated molecules, atoms numbered as in the SMILES, hydrogens last, ±0.1 kcal/mol)

C#CC/C=C(\Br)C1CC1

conformer: shape | ΔE (kcal/mol)
- 1: C2-C3-C4-C5 132°; C4-C5-C7-C8 27° | 0.00
- 2: C2-C3-C4-C5 153°; C4-C5-C7-C8 29° | 0.08
- 3: C2-C3-C4-C5 -150°; C4-C5-C7-C8 96° | 0.23

C[Si](C)(C)NC(=O)C[P@@](CC(F)(F)F)[C@@]1(C#N)Oc2snnc2S1

- 1: C1-Si2-N5-C6 -65°; Si2-N5-C6-O7 3°; N5-C6-C8-P9 121°; C6-C8-P9-C10 -163°; C8-P9-C10-C11 -85° | 0.00
- 2: C1-Si2-N5-C6 -64°; Si2-N5-C6-O7 5°; N5-C6-C8-P9 -112°; C6-C8-P9-C10 -53°; C8-P9-C10-C11 -173° | 0.51
- 3: C1-Si2-N5-C6 60°; Si2-N5-C6-O7 5°; N5-C6-C8-P9 107°; C6-C8-P9-C10 -35°; C8-P9-C10-C11 -85° | 0.81
- 4: C1-Si2-N5-C6 59°; Si2-N5-C6-O7 0°; N5-C6-C8-P9 119°; C6-C8-P9-C10 -169°; C8-P9-C10-C11 -84° | 1.16
- 5: C1-Si2-N5-C6 -61°; Si2-N5-C6-O7 1°; N5-C6-C8-P9 89°; C6-C8-P9-C10 65°; C8-P9-C10-C11 -125° | 2.10

C[Si](C)(C)NC(=O)C[P@@](CC(F)(F)F)[C@]1(C#N)Oc2snnc2S1

- 1: C1-Si2-N5-C6 61°; Si2-N5-C6-O7 -4°; N5-C6-C8-P9 -107°; C6-C8-P9-C10 -51°; C8-P9-C10-C11 180° | 0.00
- 2: C1-Si2-N5-C6 176°; Si2-N5-C6-O7 6°; N5-C6-C8-P9 86°; C6-C8-P9-C10 -50°; C8-P9-C10-C11 -81° | 1.10
- 3: C1-Si2-N5-C6 179°; Si2-N5-C6-O7 1°; N5-C6-C8-P9 86°; C6-C8-P9-C10 64°; C8-P9-C10-C11 -127° | 1.38
- 4: C1-Si2-N5-C6 62°; Si2-N5-C6-O7 0°; N5-C6-C8-P9 164°; C6-C8-P9-C10 78°; C8-P9-C10-C11 174° | 2.76
- 5: C1-Si2-N5-C6 63°; Si2-N5-C6-O7 -3°; N5-C6-C8-P9 -163°; C6-C8-P9-C10 89°; C8-P9-C10-C11 -76° | 3.24

CCO[C@@H]1C[C@@H](C)C[C@H]1[C@H](C)CCC(=O)[C@H]1CC[C@@H](OC)SC1

- 1: C1-C2-O3-C4 176°; C2-O3-C4-C5 -167°; C8-C9-C10-C11 -52°; C9-C10-C12-C13 -166°; C10-C12-C13-C14 176°; C14 on C16 equatorial; O20 on C19 axial | 0.00
- 2: C1-C2-O3-C4 177°; C2-O3-C4-C5 -170°; C8-C9-C10-C11 62°; C9-C10-C12-C13 -175°; C10-C12-C13-C14 -88°; C14 on C16 equatorial; O20 on C19 axial | 0.30
- 3: C1-C2-O3-C4 -83°; C2-O3-C4-C5 -83°; C8-C9-C10-C11 61°; C9-C10-C12-C13 -62°; C10-C12-C13-C14 -177°; C14 on C16 equatorial; O20 on C19 axial | 0.89
- 4: C1-C2-O3-C4 179°; C2-O3-C4-C5 -171°; C8-C9-C10-C11 61°; C9-C10-C12-C13 -173°; C10-C12-C13-C14 178°; C14 on C16 equatorial; O20 on C19 axial | 1.03
- 5: C1-C2-O3-C4 -179°; C2-O3-C4-C5 -79°; C8-C9-C10-C11 -54°; C9-C10-C12-C13 -177°; C10-C12-C13-C14 -84°; C14 on C16 equatorial; O20 on C19 axial | 2.99